Calculated enthalpies of homolysis (isolated molecules, 298.15 K, from a machine-learned potential, ±0.4 kcal/mol):

SC1C=C1:

bond: radicals formed | enthalpy of homolysis (kcal/mol)
C-H: SC1[C]=C1 + hydrogen atom, [H] | 106.3
C-H: S[C]1C=C1 + hydrogen atom, [H] | 96.4
S-H: [S]C1C=C1 + hydrogen atom, [H] | 83.9
C-S: sulfanyl radical, [SH] + [CH]1C=C1 | 76.2

[SiH3]C1=CC1:

C-H: [SiH3]C1=[C]C1 + hydrogen atom, [H] | 107.2
C-Si: [SiH3] + [C]1=CC1 | 100.5
C-H: [SiH3]C1=C[CH]1 + hydrogen atom, [H] | 99.6
Si-H: [SiH2]C1=CC1 + hydrogen atom, [H] | 89.8

[SiH3]C1C=C1:

C-H: [SiH3]C1[C]=C1 + hydrogen atom, [H] | 108.8
C-H: [SiH3][C]1C=C1 + hydrogen atom, [H] | 91.3
Si-H: [SiH2]C1C=C1 + hydrogen atom, [H] | 91.2
C-Si: [SiH3] + [CH]1C=C1 | 84.3

C#CC1=CC(C(=O)O)C1:

C-C: [C]#C + O=C(O)C1C=[C]C1 | 141.4
C-H: [C]#CC1=CC(C(=O)O)C1 + hydrogen atom, [H] | 130.9
C-H: C#CC1=[C]C(C(=O)O)C1 + hydrogen atom, [H] | 113.4
O-H: C#CC1=CC(C([O])=O)C1 + hydrogen atom, [H] | 109.6
C-O: C#CC1=CC([C]=O)C1 + hydroxyl radical, [OH] | 109.1
C-H: C#CC1=CC(C(=O)O)[CH]1 + hydrogen atom, [H] | 93.5
C-H: C#CC1=C[C](C(=O)O)C1 + hydrogen atom, [H] | 82.3
C-C: C#CC1=C[CH]C1 + O=[C]O | 78.4